# Calculated conformers (isolated molecules, atoms numbered as in the SMILES, hydrogens last, ±0.004 eV)

## Cc1ccc(/C=C/C2CC2)cc1

conformer: shape | ΔE (eV)
- 1: C4-C5-C6-C7 170°; C6-C7-C8-C9 -92° | 0.000
- 2: C4-C5-C6-C7 161°; C6-C7-C8-C9 -20° | 0.003
- 3: C4-C5-C6-C7 175°; C6-C7-C8-C9 19° | 0.003

## Cc1ccc(/C=C/C2CCC2)cc1

- 1: C4-C5-C6-C7 14°; C6-C7-C8-C9 130° | 0.000
- 2: C4-C5-C6-C7 -177°; C6-C7-C8-C9 -118° | 0.018
- 3: C4-C5-C6-C7 -171°; C6-C7-C8-C9 -131° | 0.045
- 4: C4-C5-C6-C7 -163°; C6-C7-C8-C9 -5° | 0.070

## Cc1ccc(/C=C/CCl)cc1

- 1: C4-C5-C6-C7 11°; C6-C7-C8-Cl9 116° | 0.000
- 2: C4-C5-C6-C7 13°; C6-C7-C8-Cl9 -1° | 0.041

## Cc1ccc(/C=C\OC(F)(F)F)cc1

- 1: C4-C5-C6-C7 179°; C6-C7-O8-C9 -178°; C7-O8-C9-F10 60° | 0.000
- 2: C4-C5-C6-C7 93°; C6-C7-O8-C9 -1°; C7-O8-C9-F10 -61° | 0.337

## Cc1ccc(/C=C/Oc2ccccc2)cc1

- 1: C4-C5-C6-C7 -19°; C6-C7-O8-C9 150°; C7-O8-C9-C10 -29° | 0.000
- 2: C4-C5-C6-C7 20°; C6-C7-O8-C9 -148°; C7-O8-C9-C10 27° | 0.000
- 3: C4-C5-C6-C7 15°; C6-C7-O8-C9 154°; C7-O8-C9-C10 -29° | 0.011
- 4: C4-C5-C6-C7 -162°; C6-C7-O8-C9 1°; C7-O8-C9-C10 89° | 0.036

## Cc1ccc(/C=C\Oc2ccccc2)cc1

- 1: C4-C5-C6-C7 6°; C6-C7-O8-C9 153°; C7-O8-C9-C10 -32° | 0.000
- 2: C4-C5-C6-C7 178°; C6-C7-O8-C9 -155°; C7-O8-C9-C10 -149° | 0.000
- 3: C4-C5-C6-C7 -1°; C6-C7-O8-C9 160°; C7-O8-C9-C10 -34° | 0.001
- 4: C4-C5-C6-C7 -2°; C6-C7-O8-C9 160°; C7-O8-C9-C10 153° | 0.002